Computed conformers (gas phase, atoms numbered as in the SMILES, hydrogens last, ±0.004 eV)

COC(=O)c1c[nH]c2cc(S(C)(=O)=O)ccc12:

conformer: shape | ΔE (eV)
- 1: C1-O2-C3-O4 0°; O2-C3-C5-C6 0°; C9-C10-S11-C12 -99° | 0.000
- 2: C1-O2-C3-O4 0°; O2-C3-C5-C6 179°; C9-C10-S11-C12 -99° | 0.013

NCC(=O)/C=C/[C@H](N)O:

- 1: H10-N1-C2-C3 57°; N1-C2-C3-O4 -1°; C2-C3-C5-C6 -178°; C5-C6-C7-N8 117°; C6-C7-N8-H17 -41° | 0.000
- 2: H10-N1-C2-C3 -57°; N1-C2-C3-O4 0°; C2-C3-C5-C6 173°; C5-C6-C7-N8 114°; C6-C7-N8-H17 -62° | 0.013
- 3: H10-N1-C2-C3 -55°; N1-C2-C3-O4 1°; C2-C3-C5-C6 0°; C5-C6-C7-N8 -126°; C6-C7-N8-H17 -64° | 0.025
- 4: H10-N1-C2-C3 -55°; N1-C2-C3-O4 1°; C2-C3-C5-C6 175°; C5-C6-C7-N8 -114°; C6-C7-N8-H17 73° | 0.032
- 5: H10-N1-C2-C3 -57°; N1-C2-C3-O4 0°; C2-C3-C5-C6 -179°; C5-C6-C7-N8 -14°; C6-C7-N8-H17 -66° | 0.034

C#CSc1c(N(O)C(C)(C)O)ccc(C[C@H](C)O)c1C#N:

- 1: C2-S3-C4-C5 -54°; C4-C5-N6-O7 116°; C5-N6-O7-H23 -103°; C5-N6-C8-C9 48°; N6-C8-O11-H30 -62° | 0.000
- 2: C2-S3-C4-C5 -125°; C4-C5-N6-O7 -137°; C5-N6-O7-H23 114°; C5-N6-C8-C9 -171°; N6-C8-O11-H30 63° | 0.109
- 3: C2-S3-C4-C5 -67°; C4-C5-N6-O7 -89°; C5-N6-O7-H23 106°; C5-N6-C8-C9 -172°; N6-C8-O11-H30 61° | 0.129
- 4: C2-S3-C4-C5 -123°; C4-C5-N6-O7 -142°; C5-N6-O7-H23 112°; C5-N6-C8-C9 -65°; N6-C8-O11-H30 -64° | 0.160
- 5: C2-S3-C4-C5 128°; C4-C5-N6-O7 -139°; C5-N6-O7-H23 134°; C5-N6-C8-C9 -52°; N6-C8-O11-H30 59° | 0.162

CC[C@H](CCC(C)=O)C(=O)O:

- 1: C1-C2-C3-C4 -178°; C2-C3-C4-C5 178°; C3-C4-C5-C6 -66°; C4-C5-C6-C7 162°; C2-C3-C9-O10 -134° | 0.000
- 2: C1-C2-C3-C4 -70°; C2-C3-C4-C5 179°; C3-C4-C5-C6 -66°; C4-C5-C6-C7 158°; C2-C3-C9-O10 -135° | 0.038
- 3: C1-C2-C3-C4 62°; C2-C3-C4-C5 169°; C3-C4-C5-C6 -177°; C4-C5-C6-C7 -176°; C2-C3-C9-O10 112° | 0.039
- 4: C1-C2-C3-C4 -180°; C2-C3-C4-C5 179°; C3-C4-C5-C6 -178°; C4-C5-C6-C7 180°; C2-C3-C9-O10 -124° | 0.041
- 5: C1-C2-C3-C4 61°; C2-C3-C4-C5 157°; C3-C4-C5-C6 58°; C4-C5-C6-C7 87°; C2-C3-C9-O10 105° | 0.055

O=C[C@H]1C[C@@H](F)CO1:

- 1: O1-C2-C3-C4 59° | 0.000
- 2: O1-C2-C3-C4 -114° | 0.088
- 3: O1-C2-C3-C4 94° | 0.115

O=C(c1nnc[nH]1)[C@H]1C[C@H]([N+](=O)[O-])S1:

- 1: O1-C2-C3-N4 180°; O1-C2-C8-C9 9°; C9-C10-N11-O12 -27° | 0.000
- 2: O1-C2-C3-N4 179°; O1-C2-C8-C9 3°; C9-C10-N11-O12 176° | 0.009
- 3: O1-C2-C3-N4 -177°; O1-C2-C8-C9 144°; C9-C10-N11-O12 27° | 0.011
- 4: O1-C2-C3-N4 179°; O1-C2-C8-C9 -122°; C9-C10-N11-O12 153° | 0.047